Calculated enthalpies of isomers (gas phase, 298.15 K)

**C12H12N2O2 (±0.7 kcal/mol)**

isomer	enthalpy above the lowest of these (kcal/mol)
C=CC/N=C/C=C/c1ccc([N+](=O)[O-])cc1	103.4
CC(=O)N[C@H](O)/C=C/c1ccc(C#N)cc1	8.8
CC(=O)CC(=O)NCc1ccc(C#N)cc1	0.0
N#CC/C=C/C(=O)OCc1ccc(N)cc1	16.6
N/C=C/C=C/C=C/c1ccc([N+](=O)[O-])cc1	92.1
COC/C=N/C(=O)Cc1ccc(C#N)cc1	34.9
COc1ccc(CC(=O)/N=C\CC#N)cc1	31.5
N#CCCC(=O)C(=O)Cc1ccc(N)cc1	14.7
C#CCN(C)/C=C/c1ccc([N+](=O)[O-])cc1	126.0
CC(=O)N/C=C\OCc1ccc(C#N)cc1	22.8
CC(=O)NCC(=O)Cc1ccc(C#N)cc1	0.7
N#CC/C(O)=C/C(=O)Cc1ccc(N)cc1	10.0

**C9H17BO3 (±0.2 kcal/mol)**

isomer	enthalpy above the lowest of these (kcal/mol)
OB(O)[C@@]12CCC[C@H](O)[C@H]1CCC2	3.4
OB(O)[C@]12CCC[C@H](O)[C@@H]1CCC2	0.0
OB(O)[C@]12CCC[C@@H](O)[C@H]1CCC2	3.9
OB(O)[C@]12CCC[C@H](O)[C@H]1CCC2	0.2

**C15H22N4 (±0.3 kcal/mol)**

isomer	enthalpy above the lowest of these (kcal/mol)
C=C[C@H]1CC[C@H](/C=N\c2cncnn2)[C@H](C(C)C)C1	5.4
C=C[C@H]1CC[C@H](/C=N/c2cncnn2)[C@H](C(C)C)C1	3.0
C=C[C@H]1CC[C@H](/C=N/c2cncnn2)[C@@H](C(C)C)C1	0.0
C=C[C@H]1CC[C@H](/C=N\c2cncnn2)[C@@H](C(C)C)C1	2.3

**C11H11FO2S (±0.7 kcal/mol)**

isomer	enthalpy above the lowest of these (kcal/mol)
CS(=O)(=O)[C@@H]1[C@H]2[C@H](c3ccc(F)cc3)[C@H]21	62.8
CS[C@H]1C(=O)OC[C@@H]1c1ccc(F)cc1	0.0
CS(=O)(=O)[C@H]1C=C(c2ccc(F)cc2)C1	38.7

**C6H13NO2S (±0.2 kcal/mol)**

isomer	enthalpy above the lowest of these (kcal/mol)
COC/C(=N\CSC)OC	0.0
COC/C(=N/CSC)OC	3.0

**C6H5F3O2 (±0.5 kcal/mol)**

isomer	enthalpy above the lowest of these (kcal/mol)
CC(=O)C(=C=O)CC(F)(F)F	0.0
O=C(O)C=C=CCC(F)(F)F	9.4
COC(=O)C=C=CC(F)(F)F	24.1
O=C=C(C[C@H]1CO1)C(F)(F)F	38.8
O=C(O)CC=C=CC(F)(F)F	13.1
C#CC/C(O)=C/OC(F)(F)F	43.7
CC(=O)OC=C=CC(F)(F)F	24.9
O=CC=C=CCOC(F)(F)F	35.0
C#C/C=C(\O)COC(F)(F)F	38.3
CC(=O)C=C=COC(F)(F)F	32.8
COC(=O)CC#CC(F)(F)F	30.9
O=C/C=C/C(=O)CC(F)(F)F	9.7

**C14H13NOSi (±0.7 kcal/mol)**

isomer	enthalpy above the lowest of these (kcal/mol)
N#Cc1ccc(CO[SiH2]c2ccccc2)cc1	0.0
N#Cc1ccc([SiH2]OCc2ccccc2)cc1	0.2

**C6H9NO4 (±0.2 kcal/mol)**

isomer	enthalpy above the lowest of these (kcal/mol)
C=C[C@H](OC/C=C/O)[N+](=O)[O-]	2.6
C=C[C@H](OC/C=C\O)[N+](=O)[O-]	0.0